## Bond dissociation enthalpies (calculated, isolated molecules, 298.15 K, some bonds left out, machine-learned potential, ±0.03 eV)

### O=C(CCCl)ON=Cc1ccc([N+](=O)[O-])cc1

bond	radicals formed	bond dissociation enthalpy (eV)
N-O	[O]C(=O)CCCl + [N]=Cc1ccc([N+](=O)[O-])cc1	2.319
C-O	O=[C]CCCl + [O]N=Cc1ccc([N+](=O)[O-])cc1	3.127
C-Cl	[CH2]CC(=O)ON=Cc1ccc([N+](=O)[O-])cc1 + [Cl]	3.644
C-C	[CH2]C(=O)ON=Cc1ccc([N+](=O)[O-])cc1 + [CH2]Cl	3.653
C-C	O=[C]ON=Cc1ccc([N+](=O)[O-])cc1 + [CH2]CCl	3.955
C-H	O=C([CH]CCl)ON=Cc1ccc([N+](=O)[O-])cc1 + [H]	4.124
C-H	O=C(C[CH]Cl)ON=Cc1ccc([N+](=O)[O-])cc1 + [H]	4.255
C-H	O=C(CCCl)ON=[C]c1ccc([N+](=O)[O-])cc1 + [H]	4.569
C-C	[CH]=NOC(=O)CCCl + O=[N+]([O-])c1cc[c]cc1	4.862
C-H	O=C(CCCl)ON=Cc1[c]cc([N+](=O)[O-])cc1 + [H]	4.941
C-H	O=C(CCCl)ON=Cc1c[c]c([N+](=O)[O-])cc1 + [H]	5.022

### O=C(CCCl)ON=Cc1ccco1

bond	radicals formed	bond dissociation enthalpy (eV)
N-O	[O]C(=O)CCCl + [N]=Cc1ccco1	2.381
C-O	O=[C]CCCl + [O]N=Cc1ccco1	3.170
C-Cl	[CH2]CC(=O)ON=Cc1ccco1 + [Cl]	3.660
C-C	[CH2]C(=O)ON=Cc1ccco1 + [CH2]Cl	3.673
C-C	O=[C]ON=Cc1ccco1 + [CH2]CCl	3.966
C-H	O=C([CH]CCl)ON=Cc1ccco1 + [H]	4.147
C-H	O=C(C[CH]Cl)ON=Cc1ccco1 + [H]	4.255
C-H	O=C(CCCl)ON=[C]c1ccco1 + [H]	4.575
C-H	O=C(CCCl)ON=Cc1cc[c]o1 + [H]	5.204
C-H	O=C(CCCl)ON=Cc1c[c]co1 + [H]	5.222
C-H	O=C(CCCl)ON=Cc1[c]cco1 + [H]	5.242
C-C	[CH]=NOC(=O)CCCl + [c]1ccco1	5.265

### O=C(CCCl)ON=Cc1ccncc1

bond	radicals formed	bond dissociation enthalpy (eV)
N-O	[O]C(=O)CCCl + [N]=Cc1ccncc1	2.313
C-O	O=[C]CCCl + [O]N=Cc1ccncc1	3.114
C-Cl	[CH2]CC(=O)ON=Cc1ccncc1 + [Cl]	3.647
C-C	[CH2]C(=O)ON=Cc1ccncc1 + [CH2]Cl	3.656
C-C	O=[C]ON=Cc1ccncc1 + [CH2]CCl	3.948
C-H	O=C([CH]CCl)ON=Cc1ccncc1 + [H]	4.125
C-H	O=C(C[CH]Cl)ON=Cc1ccncc1 + [H]	4.253
C-H	O=C(CCCl)ON=[C]c1ccncc1 + [H]	4.503
C-H	O=C(CCCl)ON=Cc1c[c]ncc1 + [H]	4.663
C-C	[CH]=NOC(=O)CCCl + [c]1ccncc1	4.806
C-H	O=C(CCCl)ON=Cc1[c]cncc1 + [H]	4.927